Electron affinities of radicals, computed (isolated molecules, 298.15 K, from a machine-learned potential, ±0.5 kcal/mol):

| radical | anion | electron affinity (kcal/mol) |
| --- | --- | --- |
| C#Cc1cccc(N[CH]C=O)c1 | C#Cc1cccc(N[CH-]C=O)c1 | 39.1 |
| C#Cc1cccc([N]CC=O)c1 | C#Cc1cccc([N-]CC=O)c1 | 53.6 |
| [C]#Cc1cccc(NCC=O)c1 | [C-]#Cc1cccc(NCC=O)c1 | 73.4 |
| CNC(=O)COP([O])(=O)O | CNC(=O)COP(=O)([O-])O | 111.3 |